Bond lengths and angles, calculated (gas phase, atoms numbered as in the SMILES, hydrogens last)

O=C(Nc1cc2c(nn1)CCCCS2)[C@]12CCCC[C@@H]1NCCC2:

bond: length (Å)
- O1=C2: 1.221
- C2-N3: 1.363
- N3-C4: 1.390
- C4:C5: 1.400
- C5:C6: 1.379
- C6:C7: 1.408
- C7:N8: 1.333
- N8:N9: 1.327
- C7-C10: 1.499
- C10-C11: 1.532
- C11-C12: 1.523
- C12-C13: 1.520
- C13-S14: 1.815
- C2-C15: 1.541
- C15-C16: 1.532
- C16-C17: 1.526
- C17-C18: 1.526
- C18-C19: 1.526
- C19-C20: 1.521
- C20-N21: 1.462
- N21-C22: 1.463
- C22-C23: 1.522
- C23-C24: 1.526
- N9:C4: 1.333
- C20-C15: 1.541
- S14-C6: 1.761
- C24-C15: 1.539

angle: value (degrees)
- O1-C2-N3: 123.5
- O1-C2-C15: 120.5
- N3-C2-C15: 116.0
- C2-N3-C4: 127.8
- N3-C4-C5: 124.6
- N3-C4-N9: 112.5
- C5-C4-N9: 122.9
- C4-C5-C6: 116.7
- C5-C6-C7: 118.4
- C5-C6-S14: 118.9
- C7-C6-S14: 122.7
- C6-C7-N8: 121.2
- C6-C7-C10: 123.5
- N8-C7-C10: 115.3

C[Si](C)(C)[C@]12CCC[C@@H]1NC[C@H](CO)C2:

bond: length (Å)
- C1-Si2: 1.882
- Si2-C3: 1.871
- Si2-C4: 1.887
- Si2-C5: 1.947
- C5-C6: 1.548
- C6-C7: 1.556
- C7-C8: 1.548
- C8-C9: 1.516
- C9-N10: 1.458
- N10-C11: 1.473
- C11-C12: 1.533
- C12-C13: 1.521
- C13-O14: 1.413
- C12-C15: 1.546
- C9-C5: 1.530
- C15-C5: 1.542

angle: value (degrees)
- C1-Si2-C3: 112.0
- C1-Si2-C4: 103.0
- C1-Si2-C5: 117.3
- C3-Si2-C4: 103.9
- C3-Si2-C5: 108.9
- C4-Si2-C5: 110.7
- Si2-C5-C6: 107.1
- Si2-C5-C9: 116.2
- Si2-C5-C15: 114.9
- C6-C5-C9: 97.8
- C6-C5-C15: 112.9
- C9-C5-C15: 106.9
- C5-C6-C7: 105.0
- C6-C7-C8: 106.0